Conformers, calculated (isolated molecules, atoms numbered as in the SMILES, hydrogens last, ±0.4 kJ/mol):

NC(=O)c1cccc(CO)n1

| conformer | shape | energy above the lowest (kJ/mol) |
| --- | --- | --- |
| 1 | H12-N1-C2-O3 1°; N1-C2-C4-C5 -180°; C7-C8-C9-O10 -180°; C8-C9-O10-H19 0°; hydrogen bond O10-H···N11 2.00 Å | 0.0 |
| 2 | H12-N1-C2-O3 -1°; N1-C2-C4-C5 179°; C7-C8-C9-O10 2°; C8-C9-O10-H19 -178° | 2.7 |
| 3 | H12-N1-C2-O3 -1°; N1-C2-C4-C5 179°; C7-C8-C9-O10 16°; C8-C9-O10-H19 72° | 2.9 |

C=C[C@H](O/C=C/COC)C(C)C

| conformer | shape | energy above the lowest (kJ/mol) |
| --- | --- | --- |
| 1 | C1-C2-C3-O4 -138°; C2-C3-O4-C5 74°; C3-O4-C5-C6 3°; C5-C6-C7-O8 119°; C6-C7-O8-C9 -67° | 0.0 |
| 2 | C1-C2-C3-O4 14°; C2-C3-O4-C5 80°; C3-O4-C5-C6 -7°; C5-C6-C7-O8 -116°; C6-C7-O8-C9 70° | 1.5 |
| 3 | C1-C2-C3-O4 12°; C2-C3-O4-C5 79°; C3-O4-C5-C6 -4°; C5-C6-C7-O8 116°; C6-C7-O8-C9 177° | 3.4 |
| 4 | C1-C2-C3-O4 -126°; C2-C3-O4-C5 69°; C3-O4-C5-C6 -163°; C5-C6-C7-O8 -114°; C6-C7-O8-C9 71° | 3.6 |
| 5 | C1-C2-C3-O4 4°; C2-C3-O4-C5 76°; C3-O4-C5-C6 -176°; C5-C6-C7-O8 -116°; C6-C7-O8-C9 -176° | 4.1 |

C=C[C@H](O/C=C\COC)C(C)C

| conformer | shape | energy above the lowest (kJ/mol) |
| --- | --- | --- |
| 1 | C1-C2-C3-O4 -120°; C2-C3-O4-C5 71°; C3-O4-C5-C6 -164°; C5-C6-C7-O8 112°; C6-C7-O8-C9 -70° | 0.0 |
| 2 | C1-C2-C3-O4 11°; C2-C3-O4-C5 77°; C3-O4-C5-C6 -178°; C5-C6-C7-O8 -107°; C6-C7-O8-C9 72° | 1.0 |
| 3 | C1-C2-C3-O4 -127°; C2-C3-O4-C5 73°; C3-O4-C5-C6 -171°; C5-C6-C7-O8 -103°; C6-C7-O8-C9 71° | 1.6 |
| 4 | C1-C2-C3-O4 4°; C2-C3-O4-C5 77°; C3-O4-C5-C6 -158°; C5-C6-C7-O8 98°; C6-C7-O8-C9 -179° | 1.7 |
| 5 | C1-C2-C3-O4 3°; C2-C3-O4-C5 161°; C3-O4-C5-C6 164°; C5-C6-C7-O8 -120°; C6-C7-O8-C9 72° | 3.1 |